Reaction enthalpies from bond strengths (computed, isolated molecules, 298.15 K, bond dissociation enthalpies in kcal/mol, machine-learned potential, ±0.6 kcal/mol)

Cc1ccc(-c2ccno2)cc1 + chloromethane, CCl → Cc1ccc(C)cc1 + Clc1ccno1: ΔH 8.1 kcal/mol
  broken: C-C in Cc1ccc(-c2ccno2)cc1 127.0, C-Cl in chloromethane, CCl 83.6
  formed: C-C in Cc1ccc(C)cc1 103.2, C-Cl in Clc1ccno1 99.3